Calculated electron affinities of radicals (gas phase, 298.15 K, machine-learned potential, ±2 kJ/mol)

radical	anion	electron affinity (kJ/mol)
N[CH]C(=O)c1cccc(C(=O)O)c1	N[CH-]C(=O)c1cccc(C(=O)O)c1	152.7
[NH]CC(=O)c1cccc(C(=O)O)c1	[NH-]CC(=O)c1cccc(C(=O)O)c1	166.2
[CH2]C(=O)ON1CCOC(N(C)C)C1	[CH2-]C(=O)ON1CCOC(N(C)C)C1	184.2
C#Cc1nc(OC([CH2])=O)c[nH]1	C#Cc1nc(OC([CH2-])=O)c[nH]1	206.1
[CH2]S(=O)(=O)CC(=O)N(C)COC	[CH2-]S(=O)(=O)CC(=O)N(C)COC	247.0
Cc1cccc([N]C(=O)NC23CCCC(Cl)C2CCN3CCl)c1	Cc1cccc([N-]C(=O)NC23CCCC(Cl)C2CCN3CCl)c1	275.3
C#CC1=NC(OC(C)=O)=C[N]1	C#Cc1nc(OC(C)=O)c[n-]1	292.7
COCN(C)C(=O)[CH]S(C)(=O)=O	COCN(C)C(=O)[CH-]S(C)(=O)=O	301.6
Cc1cccc(NC(=O)[N]C23CCCC(Cl)C2CCN3CCl)c1	Cc1cccc(NC(=O)[N-]C23CCCC(Cl)C2CCN3CCl)c1	318.6
[C]#Cc1nc(OC(C)=O)c[nH]1	[C-]#Cc1nc(OC(C)=O)c[nH]1	326.3
[C]#Cc1ccnc(Cl)c1	[C-]#Cc1ccnc(Cl)c1	371.3
NCC(=O)c1cccc(C([O])=O)c1	NCC(=O)c1cccc(C(=O)[O-])c1	379.4